Computed conformers (isolated molecules, atoms numbered as in the SMILES, hydrogens last, ±0.4 kJ/mol)

NC[C@@H](CO)N1COC[C@@H]2CCC[C@H]21:

conformer: shape | energy above the lowest (kJ/mol)
1: H15-N1-C2-C3 -70°; N1-C2-C3-C4 177°; C2-C3-C4-O5 -165°; C3-C4-O5-H22 -46°; C2-C3-N6-C7 150°; C3 on N6 axial; C11 on C10 equatorial; C13 on C14 equatorial; hydrogen bond O5-H···O8 1.88 Å | 0.00
2: H15-N1-C2-C3 -158°; N1-C2-C3-C4 171°; C2-C3-C4-O5 180°; C3-C4-O5-H22 -42°; C2-C3-N6-C7 -32°; C3 on N6 axial; C11 on C10 equatorial; C13 on C14 equatorial; hydrogen bond N1-H···O8 2.24 Å; hydrogen bond O5-H···N6 2.16 Å | 1.32
3: H15-N1-C2-C3 -179°; N1-C2-C3-C4 39°; C2-C3-C4-O5 43°; C3-C4-O5-H22 -70°; C2-C3-N6-C7 -79°; C3 on N6 equatorial; C11 on C10 equatorial; C13 on C14 equatorial; hydrogen bond O5-H···N1 2.20 Å | 2.51
4: H15-N1-C2-C3 -171°; N1-C2-C3-C4 -53°; C2-C3-C4-O5 -177°; C3-C4-O5-H22 -33°; C2-C3-N6-C7 74°; C3 on N6 equatorial; C11 on C10 equatorial; C13 on C14 equatorial; hydrogen bond O5-H···N6 2.14 Å | 6.94
5: H15-N1-C2-C3 -75°; N1-C2-C3-C4 -74°; C2-C3-C4-O5 -179°; C3-C4-O5-H22 -71°; C2-C3-N6-C7 -93°; hydrogen bond O5-H···O8 1.91 Å | 8.85

NC[C@@H](CO)N1COC[C@H]2CCC[C@@H]21:

1: H15-N1-C2-C3 43°; N1-C2-C3-C4 176°; C2-C3-C4-O5 -168°; C3-C4-O5-H22 -64°; C2-C3-N6-C7 166°; hydrogen bond O5-H···O8 1.85 Å | 0.00
2: H15-N1-C2-C3 87°; N1-C2-C3-C4 -62°; C2-C3-C4-O5 -174°; C3-C4-O5-H22 -74°; C2-C3-N6-C7 -98°; C3 on N6 axial; C11 on C10 equatorial; C13 on C14 equatorial; hydrogen bond O5-H···O8 1.90 Å | 1.20
3: H15-N1-C2-C3 72°; N1-C2-C3-C4 60°; C2-C3-C4-O5 -72°; C3-C4-O5-H22 52°; C2-C3-N6-C7 79°; C3 on N6 axial; C11 on C10 equatorial; C13 on C14 equatorial; hydrogen bond O5-H···N1 1.99 Å | 3.42
4: H15-N1-C2-C3 55°; N1-C2-C3-C4 -61°; C2-C3-C4-O5 -177°; C3-C4-O5-H22 -33°; C2-C3-N6-C7 -57°; hydrogen bond N1-H···O8 2.17 Å; hydrogen bond O5-H···N6 2.16 Å | 7.08
5: H15-N1-C2-C3 -171°; N1-C2-C3-C4 64°; C2-C3-C4-O5 -70°; C3-C4-O5-H22 46°; C2-C3-N6-C7 169°; hydrogen bond O5-H···N1 1.97 Å | 9.87